Geometry, computed (gas phase, Å, at the energy minimum)

O=C(CC1CCCC1)N1CCCN1, C10H18N2O:

31
C10H18N2O
O -1.2244 -0.4508 1.3815
H -0.4591 2.6116 -0.6656
H 3.5731 -2.6180 1.4221
H -2.7877 1.3650 -3.5162
H -2.3038 3.6481 -1.8132
C -0.8356 0.8636 -2.6989
H -1.7964 1.9984 0.3132
H 1.9402 -3.1190 0.9496
C 0.7823 -1.5046 2.9070
C -1.0327 0.6156 -1.2038
H 0.6758 -0.8404 3.7617
C -1.9323 1.8752 -3.0749
H -0.8804 -0.0513 -3.2894
H -1.5762 2.5920 -3.8131
C 2.5136 -2.4029 1.5390
H -0.1368 -2.0809 2.8117
H 1.8144 -3.3735 3.3835
H 0.1533 1.3039 -2.8550
H -3.3621 2.2916 -1.4842
C -2.3395 2.5621 -1.7465
N 2.2173 -1.0586 1.0360
H 0.4699 -0.9349 -1.0720
N 0.9835 -0.7367 1.6667
C -0.1064 -0.4233 0.8949
H 2.7893 -1.9209 3.6227
C 2.0327 -2.3839 2.9892
H -1.9060 -0.0252 -1.0552
C 0.1672 -0.0289 -0.5396
C -1.3749 2.0120 -0.6897
H 2.9095 -0.4205 1.4173
H 1.0321 0.6351 -0.5787

Rotational constants (GHz): 2.342, 0.350, 0.322

O=C(CC1CCCC1)c1ccnc(Br)c1, C12H14BrNO:

29
C12H14BrNO
H -3.6339 -2.1268 -1.2540
H 0.5285 2.6073 2.7985
H 0.6174 -0.9948 -0.0165
H -0.3424 -2.0061 -2.1285
H -2.4089 -2.3518 -3.2751
C 1.4086 1.9985 2.6575
N 3.6072 1.3489 3.3701
O -0.6562 1.7433 0.8090
C 0.2886 0.9988 0.6594
H -2.5204 -0.1353 0.3092
C 2.4936 2.0845 3.5114
C -2.0991 -0.7980 -0.4433
C -3.1125 -1.2100 -1.5224
H -1.2688 0.8350 -1.5586
C -0.9526 -0.1574 -1.2258
C 3.6388 0.5104 2.3580
H -0.2532 -0.6508 -3.2500
C 0.3414 -0.0273 -0.4476
H 2.4878 2.7669 4.3500
H -1.7142 -1.6853 0.0689
C 2.6107 0.3298 1.4346
Br 5.2120 -0.5239 2.1574
H 1.1681 0.2522 -1.1099
C -2.2939 -1.3656 -2.8294
C 1.4648 1.0987 1.5928
H 2.7240 -0.3831 0.6335
H -2.6275 -0.6400 -3.5705
C -0.8380 -1.0811 -2.4370
H -3.8702 -0.4369 -1.6415

Rotational constants (GHz): 0.908, 0.173, 0.150

O=C(CC1CCCC1)c1nsc2c1OCC2, C12H15NO2S:

31
C12H15NO2S
H 0.7411 3.9593 -2.6580
C 0.6729 -2.5533 1.4177
O 0.5178 0.3590 1.2601
H -1.5967 4.3722 -2.7649
S -0.5514 -4.0985 -0.0990
H 1.2906 2.2251 -0.5182
C -1.8513 2.5048 -1.6442
H -2.8763 2.4949 -1.2735
C -1.0136 0.3443 -0.5896
H 0.5527 -5.0589 3.0064
H -0.8100 -0.1359 -1.5502
H -2.0425 0.0645 -0.3420
H -1.8372 1.9657 -2.5963
N -0.7725 -2.4946 -0.3685
H 3.0953 -3.5001 2.4113
H 1.8724 -5.4556 1.8993
C -0.0741 -1.7694 0.5023
C 0.4866 2.3127 -1.2452
C 1.2444 -4.6489 2.2697
H 2.1697 -3.5027 3.9307
C 0.2451 3.7623 -1.7091
C -1.2911 3.9179 -1.8241
H 0.6483 4.4719 -0.9883
C 2.0968 -3.4925 2.8481
C -0.1269 -0.2828 0.4571
O 1.4671 -2.2411 2.4668
C -0.8601 1.8482 -0.6863
H -0.9912 2.2832 0.3088
H -1.6617 4.5580 -1.0230
C 0.5126 -3.8916 1.2035
H 0.7429 1.6820 -2.1014

Rotational constants (GHz): 1.239, 0.213, 0.189

O=C(C[C@@H]1CCC[C@@H]2[C@@H](OC(F)(F)F)[C@H]12)C1CCCCC1, C16H23F3O2:

44
C16H23F3O2
C -0.4268 -1.8758 2.0366
C 1.6522 0.2404 -0.5631
C 1.4948 1.7111 -0.1523
C -0.8318 -0.6843 4.2343
F -1.3606 -0.2129 -4.8092
H -1.6953 0.5974 1.9172
H -0.8067 -0.8116 5.3174
C -0.3263 -1.9575 3.5587
C 1.2142 2.5968 -2.4786
H -0.1711 -2.8513 1.6054
C 0.5852 2.4954 -1.0909
C 1.6070 1.2448 -3.0247
C 1.8023 0.0795 -2.0714
H 2.1123 3.2145 -2.4036
H 0.7043 -2.1519 3.8511
F 0.4098 0.5660 -5.7340
O 1.5084 -0.4668 2.1268
H -0.4542 -0.1306 -0.2158
H 2.5694 -0.1290 -0.1042
H 2.2476 1.2457 -3.8954
H 1.1328 1.7563 0.8747
H -0.1542 0.1375 3.9959
O 0.6225 -0.8410 -4.0139
H -1.9520 -1.4886 0.5296
H 2.5401 -0.6449 -2.3909
C -0.0856 -0.5010 -5.0995
C -2.2442 -0.3285 3.7809
H -2.9414 -1.1007 4.1210
H -2.5624 0.6093 4.2383
H -2.5132 -2.3441 1.9477
C 0.6181 0.1287 -2.9758
H 0.5400 3.0947 -3.1780
H 0.4545 -1.5737 -0.5616
C 0.6086 -0.9206 1.4518
H -3.3451 -0.0008 1.9465
H -0.9303 -2.8064 3.8910
H -0.4008 2.0247 -1.1511
H 0.4172 3.4972 -0.6958
H 2.4793 2.1859 -0.1562
H -0.3672 0.2985 -2.5651
C 0.5080 -0.6172 -0.0313
C -2.3260 -0.2307 2.2604
C -1.8612 -1.5321 1.6149
F -0.0721 -1.5222 -5.9380

Rotational constants (GHz): 0.561, 0.138, 0.126

O=C(C[C@@H]1CCC[C@@H]2[C@H](OC(F)(F)F)[C@@H]12)C1CCCCC1, C16H23F3O2:

44
C16H23F3O2
F -4.0317 1.7943 -1.0946
F -4.2855 1.3260 0.9895
H -1.2885 1.0017 3.2566
C -1.7079 0.4746 2.4049
C 0.1108 -1.2578 3.2415
C 1.6496 -0.9522 1.1819
O -2.2798 1.2162 0.0204
F -3.3117 3.1500 0.4199
C 1.4141 0.0028 -1.2153
H -0.3336 0.9100 -3.1705
H -1.1057 2.3195 1.3528
H -1.5494 -2.4888 3.8600
H 2.1586 -1.7803 -4.0946
C 0.7010 1.2526 -3.2709
H -3.1200 -1.1160 2.0176
H 0.7522 2.0494 -1.2588
H 0.1112 -0.7125 4.1869
O 2.9027 0.9101 0.4193
H 2.2397 -1.9685 -1.6129
C 1.5732 -1.0967 -3.4780
C 2.0747 0.0664 0.1441
H -1.2733 -2.5018 2.1393
H 0.5714 -1.5273 -3.3873
H 2.3360 1.7830 -1.9619
C 1.4736 0.2708 -4.1454
C 0.6272 -0.2942 2.1123
C -3.4560 1.8627 0.0927
C -1.4748 1.3175 1.1799
C 1.3292 1.3676 -1.8865
H -3.0226 -0.6369 3.7067
H 3.2268 -0.6263 -2.1784
H 0.6636 2.2338 -3.7457
C -1.3068 -1.8475 3.0125
H 2.4822 0.6596 -4.3150
C -2.4378 -0.7826 2.7991
C -0.6400 0.1094 1.4089
H 2.5253 -1.2588 1.7530
H 0.9997 0.1786 -5.1236
C 2.1978 -0.9871 -2.0911
H 1.1042 0.5724 2.5743
H 0.8121 -2.0846 3.3658
H -1.0196 -0.6804 0.7652
H 0.4026 -0.3970 -1.0837
H 1.2049 -1.8319 0.7091

Rotational constants (GHz): 0.350, 0.221, 0.156

O=C(C[C@@H]1CCC[C@H]2[C@@H](OC(F)(F)F)[C@@H]12)C1CCCCC1, C16H23F3O2:

44
C16H23F3O2
H -1.5454 -2.0043 -0.5395
H -0.1273 -3.1182 1.2773
H 0.0472 -0.8496 -3.3074
F 1.3201 2.4559 3.0588
H 2.3199 0.3326 -3.8081
C 0.3619 0.9396 -4.4551
H 1.1814 2.9414 -2.7148
H 1.4203 0.2155 -1.3752
H 1.4842 -1.1395 2.9493
C -1.4624 -1.2180 3.2521
H -1.0598 1.7834 -2.2362
C -1.3688 0.0228 -1.1451
C 0.8851 1.1514 -1.5656
O -2.5144 0.3444 -0.8968
H -0.6695 -3.0763 3.8539
H -0.1703 1.8729 -4.6595
H -0.0229 -1.7232 4.7608
F -0.2354 2.2773 1.5755
H -2.4327 -0.6562 1.3237
C -0.5191 0.8444 -2.0917
H 1.5722 -2.8823 3.1351
C -0.2942 -1.0068 0.9060
C 1.7547 1.2623 -3.9262
C -1.3323 0.2380 2.9789
H -2.1481 0.8999 3.2292
H 2.2993 1.8750 -4.6457
C -0.3049 -2.0511 3.7591
H 2.6734 2.1780 -2.1960
C 0.4945 -2.2229 1.3860
H 0.4278 0.3978 -5.3997
H 0.0664 -1.5837 -1.1348
C -1.4736 -0.7052 1.8200
C 0.9157 -2.0636 2.8391
H 0.3894 -0.1533 0.9118
C -0.7750 -1.2315 -0.5367
O -0.0584 0.8081 3.2459
C 0.0655 2.0851 2.8659
H -1.4440 -0.0688 -3.8198
H -2.4247 -1.5022 3.6560
C -0.4371 0.1225 -3.4452
F -0.7242 2.9060 3.5656
C 1.6734 1.9738 -2.5807
H 0.8220 1.6858 -0.6174
H 1.3695 -2.3575 0.7467

Rotational constants (GHz): 0.445, 0.198, 0.169